# Computed bond strengths of C=CCOC(=O)c1cccc(C(=O)OC)c1 (gas phase, 298.15 K, ±3 kJ/mol)

bond: radicals formed; bond dissociation enthalpy (kJ/mol)
C-H: C=CCOC(=O)c1[c]c(C(=O)OC)ccc1 + [H] (hydrogen atom); 480
C-H: C=CCOC(=O)c1cc[c]c(C(=O)OC)c1 + [H] (hydrogen atom); 477
C-H: C=CCOC(=O)c1[c]ccc(C(=O)OC)c1 + [H] (hydrogen atom); 476
C-H: C=CCOC(=O)c1c[c]cc(C(=O)OC)c1 + [H] (hydrogen atom); 474
C-H: [CH]=CCOC(=O)c1cccc(C(=O)OC)c1 + [H] (hydrogen atom); 468
C-H: C=[C]COC(=O)c1cccc(C(=O)OC)c1 + [H] (hydrogen atom); 459
C-C: C=CCOC(=O)c1c[c]ccc1 + CO[C]=O; 451
C-C: C=CCO[C]=O + COC(=O)c1c[c]ccc1; 450
C-O: C=CCOC(=O)c1cccc([C]=O)c1 + C[O] (methoxy radical); 422
C-O: C=CC[O] + COC(=O)c1cccc([C]=O)c1; 422
C-C: [CH]=C (vinyl radical) + [CH2]OC(=O)c1cccc(C(=O)OC)c1; 416
C-H: [CH2]OC(=O)c1cccc(C(=O)OCC=C)c1 + [H] (hydrogen atom); 415
C-O: C=CCOC(=O)c1cccc(C([O])=O)c1 + [CH3] (methyl radical); 368
C-H: C=C[CH]OC(=O)c1cccc(C(=O)OC)c1 + [H] (hydrogen atom); 348
C-O: [CH2]C=C (allyl radical) + COC(=O)c1cccc(C([O])=O)c1; 311